**Reaction enthalpies from bond strengths, calculated (isolated molecules, 298.15 K, bond dissociation enthalpies in kJ/mol, machine-learned potential, ±2 kJ/mol)**

COCN(C(=O)O)[N+](=O)[O-] + [H][H] (hydrogen) → COC (dimethyl ether) + O=C(O)N[N+](=O)[O-]
Broken: C-N in COCN(C(=O)O)[N+](=O)[O-] 390.2, H-H in [H][H] (hydrogen) 435.4
Formed: C-H in COC (dimethyl ether) 402.0, N-H in O=C(O)N[N+](=O)[O-] 458.1
ΔH = 825.6 - 860.1 = -34.5 kJ/mol

CON(CC(=O)O)C(=O)O + ClCl (chlorine) → Cl (hydrogen chloride) + CON(C(=O)O)C(Cl)C(=O)O
Broken: H-C in CON(CC(=O)O)C(=O)O 373.7, Cl-Cl in ClCl (chlorine) 242.0
Formed: H-Cl in Cl (hydrogen chloride) 431.1, C-Cl in CON(C(=O)O)C(Cl)C(=O)O 285.8
ΔH = 615.7 - 716.9 = -101.2 kJ/mol